Electron affinities of radicals (calculated, isolated molecules, 298.15 K, machine-learned potential, ±0.6 kcal/mol):

{"radical": "O=C1[CH]C(S)CCN1c1ccccc1", "anion": "O=C1[CH-]C(S)CCN1c1ccccc1", "electron_affinity_kcal_per_mol": 48.8}
{"radical": "O=C1CC([S])CCN1c1ccccc1", "anion": "O=C1CC([S-])CCN1c1ccccc1", "electron_affinity_kcal_per_mol": 60.1}
{"radical": "O=C1[CH]C([N+](=O)[O-])CCN1Br", "anion": "O=C1[CH-]C([N+](=O)[O-])CCN1Br", "electron_affinity_kcal_per_mol": 62.5}
{"radical": "O=C1[CH]C([N+](=O)[O-])CCN1C1CC1", "anion": "O=C1[CH-]C([N+](=O)[O-])CCN1C1CC1", "electron_affinity_kcal_per_mol": 53.8}